# Enthalpies of isomers, calculated (isolated molecules, 298.15 K)

## C15H22N2O4S2 (±0.3 kcal/mol)

isomer: enthalpy above the lowest of these (kcal/mol)
CO[C@]1(S(C)(=O)=O)[C@H](/C(NN)=C(/C=O)c2ccsc2)CC[C@H]1C: 0.0
CO[C@]1(S(C)(=O)=O)[C@H](/C(NN)=C(\C=O)c2ccsc2)CC[C@H]1C: 4.0
CO[C@]1(S(C)(=O)=O)[C@@H](C)CC[C@H]1/C(NN)=C(/C=O)c1ccsc1: 6.7
CO[C@]1(S(C)(=O)=O)[C@@H](C)CC[C@H]1/C(NN)=C(\C=O)c1ccsc1: 9.3

## C10H8F3NO3 (±0.7 kcal/mol)

COC(=O)c1cc(C(N)=O)cc(C(F)(F)F)c1: 0.0
O=C1OC[C@H](OC(F)(F)F)[C@H]1c1ccncc1: 22.6
O=C(CC(F)(F)F)O/N=C\Oc1ccccc1: 63.5
O=C(Cc1ccc([N+](=O)[O-])cc1)CC(F)(F)F: 81.4
O=[N+]([O-])c1ccc(/C=C/[C@H](O)C(F)(F)F)cc1: 93.8

## C10H13NO2S (±0.6 kcal/mol)

O=C(NCCc1ccccc1)OCS: 0.0
O=C(NCS)OCCc1ccccc1: 0.4
CSCNC(=O)OCc1ccccc1: 3.1
CSCOC(=O)NCc1ccccc1: 4.9
COC(=O)CSCc1ccc(N)cc1: 7.5
CC(=O)CCC(=N)OCc1cccs1: 24.9
CSCC(=N)OCOc1ccccc1: 29.5
COc1ccc(COC(=N)CS)cc1: 31.8
C=CCNS(=O)(=O)Cc1ccccc1: 32.5
C=CCS(=O)(=O)NCc1ccccc1: 32.6
C[S@](=O)CC(=N)OCc1ccccc1: 36.8
CCCSCc1ccc([N+](=O)[O-])cc1: 73.2

## C11H15N3 (±0.2 kcal/mol)

c1ncc2c(n1)CC[C@H]1NCCC[C@H]21: 0.0
c1ncc2c(n1)CC[C@H]1NCCC[C@@H]21: 4.2

## C6H12ClO2P (±0.5 kcal/mol)

CP(C)(=O)[C@H]1C[C@H](Cl)CO1: 0.0
CP(C)[C@H](Cl)CCC(=O)O: 6.4
CP(C)C[C@H](Cl)CC(=O)O: 7.0
CC(=O)O[C@H](Cl)CP(C)C: 13.8
CP(C)COC(=O)CCCl: 19.2
CP(C)CC(=O)C[C@H](O)Cl: 19.9
CP(C)CC(=O)[C@H](O)CCl: 24.5
CP(C)[C@H](O)CC(=O)CCl: 29.5

## C13H21N3O4 (±0.3 kcal/mol)

CC(C)[C@H](O)C[C@@H]1CC[C@H]1[C@H](O)OC(=O)c1nc[nH]n1: 0.0
CC(C)[C@H](O)C[C@H]1CC[C@@H]1[C@H](O)OC(=O)c1nc[nH]n1: 1.6
CC(C)[C@H](O)C[C@H]1CC[C@H]1[C@H](O)OC(=O)c1nc[nH]n1: 3.6
CC(C)[C@H](O)C[C@H]1CC[C@H]1[C@@H](O)OC(=O)c1nc[nH]n1: 4.0

## C9H16 (±0.4 kcal/mol)

C[C@H]1C[C@@H]2CCCC[C@@H]21: 0.0
CC(C)(C)[C@H]1C[C@@H]2C[C@@H]21: 24.2
C1CC(CCC2CC2)C1: 27.3

## C8H13NO (±0.2 kcal/mol)

NC/C=C(\C1CC1)[C@H]1CO1: 0.0
NC/C=C(/C1CC1)[C@H]1CO1: 0.6